## Proton affinities, calculated (isolated molecules, 298.15 K, machine-learned potential, ±2 kJ/mol)

### CC(=O)c1cc(N(C)C)on1

ion formed	atom	proton affinity (kJ/mol)
CC(=O)c1cc(N(C)C)o[nH+]1	N	911.6
CC(=O)c1cc([NH+](C)C)on1	N	857.0
CC(=[OH+])c1cc(N(C)C)on1	O	855.6

### CC(=O)c1cc(N)on1

ion formed	atom	proton affinity (kJ/mol)
CC(=O)c1cc(N)o[nH+]1	N	886.2
CC(=[OH+])c1cc(N)on1	O	840.9
CC(=O)c1cc([NH3+])on1	N	790.6

### CC(=O)c1cc(S(C)(=O)=O)on1

ion formed	atom	proton affinity (kJ/mol)
CC(=O)c1cc(S(C)(=O)=O)o[nH+]1	N	810.0
CC(=[OH+])c1cc(S(C)(=O)=O)on1	O	791.7
CC(=O)c1cc(S(C)(=O)=[OH+])on1	O	773.3

### CC(C)(C)c1cc(C(=O)O)no1

ion formed	atom	proton affinity (kJ/mol)
CC(C)(C)c1cc(C(=O)O)[nH+]o1	N	867.5
CC(C)(C)c1cc(C(O)=[OH+])no1	O	820.7
CC(C)(C)c1cc(C(=O)[OH2+])no1	O	741.6

### CC(C)(C)c1cc(C(F)(F)F)on1

ion formed	atom	proton affinity (kJ/mol)
CC(C)(C)c1cc(C(F)(F)F)o[nH+]1	N	851.3

### CC(C)(C)c1cc(C=O)no1

ion formed	atom	proton affinity (kJ/mol)
CC(C)(C)c1cc(C=O)[nH+]o1	N	854.2
CC(C)(C)c1cc(C=[OH+])no1	O	799.9